Proton affinities, calculated (gas phase, 298.15 K, ±0.4 kcal/mol)

COC(=O)NCF

| ion formed | atom | proton affinity (kcal/mol) |
| --- | --- | --- |
| COC(=[OH+])NCF | O | 198.4 |
| C[OH+]C(=O)NCF | O | 175.4 |

COC(=O)NCN(C)C

| ion formed | atom | proton affinity (kcal/mol) |
| --- | --- | --- |
| COC(=O)NC[NH+](C)C | N | 232.8 |

COC(=O)NCO

| ion formed | atom | proton affinity (kcal/mol) |
| --- | --- | --- |
| COC(=[OH+])NCO | O | 205.9 |
| C[OH+]C(=O)NCO | O | 184.1 |